Calculated positions (Å) and forces (eV/Å, ±0.009), distorted molecules. Atoms in the order of the SMILES, hydrogens last

# CO/C(CN(C)C)=N\Cc1ccc(C#N)cc1

Energy above the relaxed shape: 0.441 eV

C1: at (-2.849, -2.305, 0.545); force (-0.001, -0.006, -0.011)
O2: at (-2.114, -1.132, 0.191); force (0.017, -0.012, 0.026)
C3: at (-0.763, -1.194, 0.125); force (0.043, 0.055, -0.613)
C4: at (-0.046, -2.402, 0.661); force (-0.092, 1.087, -1.167)
N5: at (-0.235, -2.389, 2.063); force (1.016, -5.229, 2.106)
C6: at (0.381, -3.781, 2.550); force (-1.022, 1.445, -0.403)
C7: at (0.488, -1.410, 2.780); force (0.260, 1.697, -0.130)
N8: at (-0.095, -0.226, -0.352); force (-0.016, 0.064, -0.050)
C9: at (-0.848, 0.913, -0.843); force (0.007, 0.002, 0.052)
C10: at (0.051, 1.988, -1.397); force (-0.021, 0.015, -0.012)
C11: at (1.438, 1.914, -1.301); force (0.003, 0.018, -0.012)
C12: at (2.235, 2.933, -1.808); force (0.014, -0.025, 0.011)
C13: at (1.647, 4.039, -2.420); force (0.046, 0.020, -0.008)
C14: at (2.470, 5.090, -2.945); force (-0.013, -0.017, 0.004)
N15: at (3.136, 5.937, -3.369); force (-0.002, 0.004, 0.001)
C16: at (0.257, 4.122, -2.524); force (-0.043, 0.019, -0.007)
C17: at (-0.527, 3.101, -2.014); force (0.014, -0.017, 0.012)
H18: at (-3.880, -1.983, 0.633); force (-0.014, -0.001, -0.003)
H19: at (-2.496, -2.711, 1.489); force (-0.016, 0.013, -0.005)
H20: at (-2.775, -3.054, -0.244); force (-0.003, 0.000, -0.010)
H21: at (1.000, -2.311, 0.345); force (0.047, -0.024, 0.029)
H22: at (-0.456, -3.308, 0.211); force (-0.038, -0.015, 0.216)
H23: at (1.450, -3.870, 2.306); force (-0.193, 0.319, -0.100)
H24: at (-0.149, -4.606, 2.076); force (-0.089, 0.161, -0.069)
H25: at (0.267, -3.872, 3.628); force (-0.077, 0.179, -0.049)
H26: at (1.567, -1.386, 2.561); force (-0.021, -0.082, -0.039)
H27: at (0.057, -0.464, 2.463); force (0.309, 0.443, 0.289)
H28: at (0.353, -1.514, 3.854); force (-0.111, -0.123, -0.067)
H29: at (-1.556, 0.599, -1.616); force (0.008, 0.002, 0.001)
H30: at (-1.457, 1.338, -0.039); force (-0.012, 0.019, 0.000)
H31: at (1.881, 1.050, -0.830); force (0.001, 0.000, 0.003)
H32: at (3.312, 2.875, -1.732); force (-0.014, 0.005, -0.003)
H33: at (-0.195, 4.980, -3.001); force (0.011, -0.016, 0.008)
H34: at (-1.605, 3.165, -2.096); force (-0.001, 0.001, 0.000)

# O=C[C@H](CCl)Cc1ccccc1

Energy above the relaxed shape: 1.728 eV

O1: at (-0.924, 1.220, -3.586); force (-7.072, -0.001, -3.616)
C2: at (0.069, 1.299, -3.050); force (6.425, -1.312, 3.056)
C3: at (0.298, 0.826, -1.645); force (0.894, 0.465, 3.262)
C4: at (1.685, 0.097, -1.409); force (-0.540, 2.061, -0.728)
Cl5: at (1.705, -1.399, -2.318); force (0.147, -0.669, -0.332)
C6: at (-0.876, 0.004, -0.983); force (1.487, 0.759, -2.967)
C7: at (-0.690, -0.256, 0.408); force (0.143, 0.250, 4.130)
C8: at (-0.928, 0.769, 1.421); force (-1.250, 1.943, -3.461)
C9: at (-0.698, 0.571, 2.720); force (0.077, -1.961, 1.661)
C10: at (-0.306, -0.780, 3.112); force (-0.401, 5.384, 6.713)
C11: at (-0.061, -1.765, 2.350); force (0.477, -2.358, -6.241)
C12: at (-0.270, -1.451, 0.927); force (1.266, -3.172, -1.353)
H13: at (0.985, 1.550, -3.600); force (0.510, 0.608, 0.003)
H14: at (0.358, 1.788, -1.030); force (0.197, -0.900, -0.598)
H15: at (1.875, -0.132, -0.351); force (-0.198, 0.236, -0.475)
H16: at (2.477, 0.767, -1.833); force (-0.473, -0.753, 0.543)
H17: at (-0.907, -0.888, -1.582); force (-0.397, -0.593, -0.017)
H18: at (-1.734, 0.584, -1.184); force (-1.266, 0.456, -0.131)
H19: at (-1.387, 1.753, 1.017); force (0.965, -1.492, 0.870)
H20: at (-0.885, 1.290, 3.528); force (0.098, -0.243, -0.692)
H21: at (-0.132, -0.873, 4.232); force (-0.277, -0.030, -1.407)
H22: at (0.355, -2.717, 2.620); force (-0.188, -0.155, 0.211)
H23: at (0.003, -2.279, 0.144); force (-0.626, 1.477, 1.564)